## Conformers, calculated (gas phase, atoms numbered as in the SMILES, hydrogens last, ±0.4 kJ/mol)

### CS(=O)(=O)[C@@H]1C[C@H](/N=C\c2ncccn2)NN1

conformer,shape,relative energy (kJ/mol)
1,C1-S2-C5-C6 -178°; C6-C7-N8-C9 86°; N8-C9-C10-N11 -9°,0.00
2,C1-S2-C5-C6 -178°; C6-C7-N8-C9 83°; N8-C9-C10-N11 174°,0.03
3,C1-S2-C5-C6 -177°; C6-C7-N8-C9 81°; N8-C9-C10-N11 178°,0.15
4,C1-S2-C5-C6 -177°; C6-C7-N8-C9 88°; N8-C9-C10-N11 167°,2.33
5,C1-S2-C5-C6 63°; C6-C7-N8-C9 84°; N8-C9-C10-N11 -7°,8.25

### CS(=O)(=O)[C@@H]1C[C@@H](NC(=O)Nc2cnno2)CN1C(F)(F)F

conformer,shape,relative energy (kJ/mol)
1,C1-S2-C5-C6 172°; C6-C7-N8-C9 61°; C7-N8-C9-O10 -1°; N8-C9-N11-C12 18°; C9-N11-C12-C13 12°,0.00
2,C1-S2-C5-C6 -65°; C6-C7-N8-C9 -166°; C7-N8-C9-O10 13°; N8-C9-N11-C12 -179°; C9-N11-C12-C13 0°,9.84
3,C1-S2-C5-C6 -74°; C6-C7-N8-C9 57°; C7-N8-C9-O10 -170°; N8-C9-N11-C12 -179°; C9-N11-C12-C13 -2°; hydrogen bond N11-H···N18 2.06 Å,17.54

### CS(=O)(=O)[C@@H]1C[C@H](NC(=O)Nc2cnno2)CN1C(F)(F)F

conformer,shape,relative energy (kJ/mol)
1,C1-S2-C5-C6 -180°; C6-C7-N8-C9 93°; C7-N8-C9-O10 13°; N8-C9-N11-C12 -177°; C9-N11-C12-C13 -2°; hydrogen bond N8-H···O3 1.90 Å,0.00
2,C1-S2-C5-C6 -67°; C6-C7-N8-C9 76°; C7-N8-C9-O10 11°; N8-C9-N11-C12 180°; C9-N11-C12-C13 0°; hydrogen bond N8-H···O4 2.02 Å,22.33
3,C1-S2-C5-C6 176°; C6-C7-N8-C9 169°; C7-N8-C9-O10 166°; N8-C9-N11-C12 -176°; C9-N11-C12-C13 -3°,26.60
4,C1-S2-C5-C6 177°; C6-C7-N8-C9 -59°; C7-N8-C9-O10 -3°; N8-C9-N11-C12 178°; C9-N11-C12-C13 1°,29.46

### CS(=O)(=O)[C@@H]1C[C@H](O)CCN1

conformer,shape,relative energy (kJ/mol)
1,C1-S2-C5-C6 59°; C6-C7-O8-H19 62°; S2 on C5 equatorial; O8 on C7 equatorial,0.00
2,C1-S2-C5-C6 58°; C6-C7-O8-H19 180°; S2 on C5 equatorial; O8 on C7 equatorial,0.86
3,C1-S2-C5-C6 -172°; C6-C7-O8-H19 57°; S2 on C5 equatorial; O8 on C7 equatorial,1.04
4,C1-S2-C5-C6 -74°; C6-C7-O8-H19 -177°; S2 on C5 equatorial; O8 on C7 equatorial,14.01
5,C1-S2-C5-C6 -75°; C6-C7-O8-H19 60°; S2 on C5 equatorial; O8 on C7 equatorial,15.13

### CS(=O)(=O)[C@@H]1C[C@@H](O)NC[C@@]1(F)C(F)(F)F

conformer,shape,relative energy (kJ/mol)
1,C1-S2-C5-C6 -166°; C6-C7-O8-H24 172°; C10-C11-C13-F14 67°; hydrogen bond N9-H···O4 2.25 Å,0.00
2,C1-S2-C5-C6 77°; C6-C7-O8-H24 174°; C10-C11-C13-F14 74°; S2 on C5 equatorial; O8 on C7 axial; F12 on C11 axial; C13 on C11 equatorial,4.79
3,C1-S2-C5-C6 -163°; C6-C7-O8-H24 67°; C10-C11-C13-F14 -171°; S2 on C5 axial; O8 on C7 equatorial; F12 on C11 equatorial; C13 on C11 axial,5.84
4,C1-S2-C5-C6 77°; C6-C7-O8-H24 -63°; C10-C11-C13-F14 -163°; S2 on C5 equatorial; O8 on C7 axial; F12 on C11 axial; C13 on C11 equatorial,8.78
5,C1-S2-C5-C6 -154°; C6-C7-O8-H24 174°; C10-C11-C13-F14 -167°; S2 on C5 equatorial; O8 on C7 axial; F12 on C11 axial; C13 on C11 equatorial,10.92

### CS(=O)(=O)[C@@H]1C[C@@H](O)NC[C@]1(F)C(F)(F)F

conformer,shape,relative energy (kJ/mol)
1,C1-S2-C5-C6 -153°; C6-C7-O8-H24 178°; C10-C11-C13-F14 -176°; S2 on C5 axial; O8 on C7 equatorial; F12 on C11 axial; C13 on C11 equatorial,0.00
2,C1-S2-C5-C6 179°; C6-C7-O8-H24 -62°; C10-C11-C13-F14 -77°; S2 on C5 equatorial; O8 on C7 axial; F12 on C11 equatorial; C13 on C11 axial,1.78
3,C1-S2-C5-C6 -46°; C6-C7-O8-H24 175°; C10-C11-C13-F14 -55°; S2 on C5 axial; O8 on C7 equatorial; F12 on C11 axial; C13 on C11 equatorial,7.27
4,C1-S2-C5-C6 -155°; C6-C7-O8-H24 70°; C10-C11-C13-F14 -55°; S2 on C5 axial; O8 on C7 equatorial; F12 on C11 axial; C13 on C11 equatorial,7.63